## Reaction energies (calculated, gas phase, 298.15 K, ±0.03 eV)

| reaction | heat of reaction (eV) |
| --- | --- |
| CSCOC(=O)C(C)O + ClCl (chlorine) = CSCOC(=O)C(O)CCl + Cl (hydrogen chloride) | -1.184 |
| CSCOC(=O)C(C)O + C (methane) = CC (ethane) + CSCOC(=O)CO | 0.280 |
| CSCOC(=O)C(C)O = C=CC(=O)OCSC + O (water) | 0.542 |
| CSCOC(=O)C(C)O + O (water) = CC(O)C(=O)O (lactic acid) + CSCO | 0.098 |
| CSCOC(=O)C(C)O + OO (hydrogen peroxide) = CC(O)C(=O)OCS(C)=O + O (water) | -2.142 |
| CSCOC(=O)C(C)O + ClCl (chlorine) = CC(O)C(=O)OCSCCl + Cl (hydrogen chloride) | -1.135 |
| CSCOC(=O)C(C)O = CSCOC(=O)C(C)=O + [H][H] (hydrogen) | 0.952 |